## Bond lengths and angles, calculated (gas phase, atoms numbered as in the SMILES, hydrogens last)

### C#CC[C@H]1CC[C@H]1N(C)C

bond: length (Å)
C1#C2: 1.206
C2-C3: 1.462
C3-C4: 1.527
C4-C5: 1.547
C5-C6: 1.546
C6-C7: 1.539
C7-N8: 1.445
N8-C9: 1.453
N8-C10: 1.452
C7-C4: 1.550
C1-H11: 1.061
C3-H12: 1.091
C3-H13: 1.090
C4-H14: 1.089
C5-H15: 1.088
C5-H16: 1.088
C6-H17: 1.089
C6-H18: 1.087
C7-H19: 1.104
C9-H20: 1.089
C9-H21: 1.089
C9-H22: 1.101
C10-H23: 1.088
C10-H24: 1.089
C10-H25: 1.102

angle: value (degrees)
C1-C2-C3: 178.3
C2-C3-C4: 111.1
C3-C4-C5: 111.9
C3-C4-C7: 113.3
C5-C4-C7: 87.5
C4-C5-C6: 88.7
C5-C6-C7: 87.9
C6-C7-N8: 118.5
C6-C7-C4: 88.8
N8-C7-C4: 118.3
C7-N8-C9: 109.9
C7-N8-C10: 110.5
C9-N8-C10: 109.9

### C#CC[C@H]1CC[C@@H]1N(C)C

bond: length (Å)
C1#C2: 1.206
C2-C3: 1.462
C3-C4: 1.526
C4-C5: 1.544
C5-C6: 1.544
C6-C7: 1.540
C7-N8: 1.447
N8-C9: 1.452
N8-C10: 1.452
C7-C4: 1.544
C1-H11: 1.061
C3-H12: 1.091
C3-H13: 1.092
C4-H14: 1.091
C5-H15: 1.089
C5-H16: 1.087
C6-H17: 1.087
C6-H18: 1.089
C7-H19: 1.103
C9-H20: 1.102
C9-H21: 1.089
C9-H22: 1.089
C10-H23: 1.102
C10-H24: 1.089
C10-H25: 1.088

angle: value (degrees)
C1-C2-C3: 178.9
C2-C3-C4: 113.2
C3-C4-C5: 118.5
C3-C4-C7: 120.8
C5-C4-C7: 88.1
C4-C5-C6: 88.4
C5-C6-C7: 88.2
C6-C7-N8: 116.9
C6-C7-C4: 88.5
N8-C7-C4: 117.9
C7-N8-C9: 109.8
C7-N8-C10: 110.7
C9-N8-C10: 110.1

### O=C(Cc1nnns1)[C@H]1CC[C@H]2S[C@H]([C@H](CO)C(F)(F)F)C[C@H]2N1

bond: length (Å)
O1=C2: 1.212
C2-C3: 1.511
C3-C4: 1.491
C4:N5: 1.311
N5:N6: 1.358
N6:N7: 1.278
N7:S8: 1.672
C2-C9: 1.514
C9-C10: 1.526
C10-C11: 1.524
C11-C12: 1.525
C12-S13: 1.827
S13-C14: 1.833
C14-C15: 1.531
C15-C16: 1.530
C16-O17: 1.420
C15-C18: 1.516
C18-F19: 1.333
C18-F20: 1.341
C18-F21: 1.343
C14-C22: 1.531
C22-C23: 1.518
C23-N24: 1.453
S8:C4: 1.699
N24-C9: 1.441
C23-C12: 1.528
C3-H25: 1.094
C3-H26: 1.090
C9-H27: 1.110
C10-H28: 1.090
C10-H29: 1.091
C11-H30: 1.090
C11-H31: 1.095
C12-H32: 1.090
C14-H33: 1.090
C15-H34: 1.091
C16-H35: 1.094
C16-H36: 1.091
O17-H37: 0.958
C22-H38: 1.090
C22-H39: 1.091
C23-H40: 1.101
N24-H41: 1.012

angle: value (degrees)
O1-C2-C3: 121.4
O1-C2-C9: 121.4
C3-C2-C9: 117.2
C2-C3-C4: 114.8
C3-C4-N5: 120.7
C3-C4-S8: 127.8
N5-C4-S8: 111.5
C4-N5-N6: 111.5
N5-N6-N7: 115.3
N6-N7-S8: 111.6
N7-S8-C4: 90.1
C2-C9-C10: 114.3
C2-C9-N24: 109.1
C10-C9-N24: 108.7

### O=C(Cc1nnns1)[C@H]1CC[C@H]2S[C@H]([C@@H](CO)C(F)(F)F)C[C@H]2N1

bond: length (Å)
O1=C2: 1.211
C2-C3: 1.512
C3-C4: 1.491
C4:N5: 1.311
N5:N6: 1.358
N6:N7: 1.278
N7:S8: 1.673
C2-C9: 1.514
C9-C10: 1.526
C10-C11: 1.524
C11-C12: 1.525
C12-S13: 1.825
S13-C14: 1.838
C14-C15: 1.535
C15-C16: 1.540
C16-O17: 1.410
C15-C18: 1.514
C18-F19: 1.341
C18-F20: 1.341
C18-F21: 1.337
C14-C22: 1.532
C22-C23: 1.518
C23-N24: 1.452
S8:C4: 1.698
N24-C9: 1.443
C23-C12: 1.529
C3-H25: 1.090
C3-H26: 1.094
C9-H27: 1.109
C10-H28: 1.091
C10-H29: 1.090
C11-H30: 1.090
C11-H31: 1.094
C12-H32: 1.090
C14-H33: 1.089
C15-H34: 1.092
C16-H35: 1.087
C16-H36: 1.094
O17-H37: 0.964
C22-H38: 1.092
C22-H39: 1.089
C23-H40: 1.101
N24-H41: 1.012

angle: value (degrees)
O1-C2-C3: 121.4
O1-C2-C9: 121.4
C3-C2-C9: 117.1
C2-C3-C4: 114.7
C3-C4-N5: 120.6
C3-C4-S8: 127.8
N5-C4-S8: 111.5
C4-N5-N6: 111.4
N5-N6-N7: 115.4
N6-N7-S8: 111.6
N7-S8-C4: 90.1
C2-C9-C10: 114.4
C2-C9-N24: 109.3
C10-C9-N24: 108.6

### O=C(Cc1nnns1)[C@H]1CC[C@H]2S[C@H]([C@@H](CO)C(F)(F)F)C[C@@H]2N1

bond: length (Å)
O1=C2: 1.207
C2-C3: 1.538
C3-C4: 1.491
C4:N5: 1.312
N5:N6: 1.355
N6:N7: 1.278
N7:S8: 1.680
C2-C9: 1.529
C9-C10: 1.527
C10-C11: 1.533
C11-C12: 1.516
C12-S13: 1.814
S13-C14: 1.850
C14-C15: 1.533
C15-C16: 1.531
C16-O17: 1.415
C15-C18: 1.511
C18-F19: 1.336
C18-F20: 1.348
C18-F21: 1.338
C14-C22: 1.533
C22-C23: 1.513
C23-N24: 1.454
S8:C4: 1.696
N24-C9: 1.466
C23-C12: 1.518
C3-H25: 1.088
C3-H26: 1.088
C9-H27: 1.095
C10-H28: 1.089
C10-H29: 1.091
C11-H30: 1.091
C11-H31: 1.090
C12-H32: 1.093
C14-H33: 1.090
C15-H34: 1.093
C16-H35: 1.087
C16-H36: 1.091
O17-H37: 0.959
C22-H38: 1.092
C22-H39: 1.091
C23-H40: 1.104
N24-H41: 1.013

angle: value (degrees)
O1-C2-C3: 119.2
O1-C2-C9: 124.3
C3-C2-C9: 116.5
C2-C3-C4: 109.5
C3-C4-N5: 122.5
C3-C4-S8: 126.0
N5-C4-S8: 111.4
C4-N5-N6: 111.5
N5-N6-N7: 115.9
N6-N7-S8: 111.0
N7-S8-C4: 90.3
C2-C9-C10: 112.0
C2-C9-N24: 111.5
C10-C9-N24: 110.7